## Enthalpies of homolysis of O=C(O)CCC(=O)Br, calculated (isolated molecules, 298.15 K, some bonds left out, from a machine-learned potential, ±1.9 kJ/mol)

bond,radicals formed,enthalpy of homolysis (kJ/mol)
O-H,[O]C(=O)CCC(=O)Br + hydrogen atom ([H]),465
C-O,O=[C]CCC(=O)Br + hydroxyl radical ([OH]),462
C-H,O=C(O)[CH]CC(=O)Br + hydrogen atom ([H]),403
C-H,O=C(Br)[CH]CC(=O)O + hydrogen atom ([H]),395
C-C,O=[C]O + [CH2]CC(=O)Br,391
C-C,[CH2]C(=O)O + [CH2]C(=O)Br,345
C-Br,O=[C]CCC(=O)O + bromine atom ([Br]),293